## Bond dissociation enthalpies (calculated, gas phase, 298.15 K, some bonds left out, from a machine-learned potential, ±2 kJ/mol)

### CS(=O)C(CC=O)Cc1ccc(Cl)cc1

bond: radicals formed, bond dissociation enthalpy (kJ/mol)
C-H: CS(=O)C(CC=O)Cc1c[c]c(Cl)cc1 + [H] (hydrogen atom), 479.1
C-H: CS(=O)C(CC=O)Cc1[c]cc(Cl)cc1 + [H] (hydrogen atom), 471.7
C-C: [CH2]C(CC=O)S(C)=O + Clc1cc[c]cc1, 428.9
C-H: [CH2]S(=O)C(CC=O)Cc1ccc(Cl)cc1 + [H] (hydrogen atom), 425.8
C-Cl: CS(=O)C(CC=O)Cc1cc[c]cc1 + [Cl] (chlorine atom), 406.0
C-H: CS(=O)[C](CC=O)Cc1ccc(Cl)cc1 + [H] (hydrogen atom), 400.3
C-H: CS(=O)C(C[C]=O)Cc1ccc(Cl)cc1 + [H] (hydrogen atom), 377.8
C-H: CS(=O)C([CH]C=O)Cc1ccc(Cl)cc1 + [H] (hydrogen atom), 374.4
C-H: CS(=O)C([CH]c1ccc(Cl)cc1)CC=O + [H] (hydrogen atom), 364.6
C-C: [CH2]C(Cc1ccc(Cl)cc1)S(C)=O + [CH]=O (formyl radical), 342.2
C-C: CS(=O)[CH]Cc1ccc(Cl)cc1 + [CH2]C=O, 338.6
C-C: CS(=O)[CH]CC=O + [CH2]c1ccc(Cl)cc1, 317.9
C-S: [CH3] (methyl radical) + O=CCC(Cc1ccc(Cl)cc1)[S]=O, 227.8
C-S: C[S]=O + O=CC[CH]Cc1ccc(Cl)cc1, 223.9

### CC1CCNC1[N+](=O)[O-]

C-H: [CH2]C1CCNC1[N+](=O)[O-] + [H] (hydrogen atom), 427.9
N-H: CC1CC[N]C1[N+](=O)[O-] + [H] (hydrogen atom), 416.6
C-H: CC1[CH]CNC1[N+](=O)[O-] + [H] (hydrogen atom), 410.2
C-H: C[C]1CCNC1[N+](=O)[O-] + [H] (hydrogen atom), 396.9
C-H: CC1C[CH]NC1[N+](=O)[O-] + [H] (hydrogen atom), 389.2
C-C: [CH3] (methyl radical) + O=[N+]([O-])C1[CH]CCN1, 366.6
C-H: CC1CCN[C]1[N+](=O)[O-] + [H] (hydrogen atom), 342.9
C-N: CC1[CH]NCC1 + O=[N+][O-], 249.7

### CCC(C)(C)CC1CC1

C-H: CCC(C)(C)CC1[CH]C1 + [H] (hydrogen atom), 454.3
C-H: CCC(C)(C)C[C]1CC1 + [H] (hydrogen atom), 441.4
C-H: [CH2]C(C)(CC)CC1CC1 + [H] (hydrogen atom), 426.5
C-H: [CH2]CC(C)(C)CC1CC1 + [H] (hydrogen atom), 421.7
C-H: C[CH]C(C)(C)CC1CC1 + [H] (hydrogen atom), 412.8
C-C: [CH2]C(C)(C)CC + [CH]1CC1, 412.7
C-H: CCC(C)(C)[CH]C1CC1 + [H] (hydrogen atom), 407.3
C-C: [CH3] (methyl radical) + [CH2]C(C)(C)CC1CC1, 372.5
C-C: CC[C](C)CC1CC1 + [CH3] (methyl radical), 363.3
C-C: [CH2]C (ethyl radical) + C[C](C)CC1CC1, 356.6
C-C: CC[C](C)C + [CH2]C1CC1, 347.8

### c1ccc(CC2NC2Oc2ccccc2)cc1

C-H: [c]1ccccc1OC1NC1Cc1ccccc1 + [H] (hydrogen atom), 477.6
C-H: [c]1ccc(OC2NC2Cc2ccccc2)cc1 + [H] (hydrogen atom), 475.1
C-H: [c]1ccc(CC2NC2Oc2ccccc2)cc1 + [H] (hydrogen atom), 472.5
C-H: [c]1cccc(CC2NC2Oc2ccccc2)c1 + [H] (hydrogen atom), 471.3
C-H: [c]1cccc(OC2NC2Cc2ccccc2)c1 + [H] (hydrogen atom), 471.2
C-H: [c]1ccccc1CC1NC1Oc1ccccc1 + [H] (hydrogen atom), 470.8
C-H: c1ccc(C[C]2NC2Oc2ccccc2)cc1 + [H] (hydrogen atom), 434.6
C-H: c1ccc(CC2N[C]2Oc2ccccc2)cc1 + [H] (hydrogen atom), 427.7
C-C: [c]1ccccc1 (phenyl radical) + [CH2]C1NC1Oc1ccccc1, 424.8
N-H: c1ccc(CC2[N]C2Oc2ccccc2)cc1 + [H] (hydrogen atom), 409.0
C-H: [CH](c1ccccc1)C1NC1Oc1ccccc1 + [H] (hydrogen atom), 364.4
C-C: [CH2]c1ccccc1 (benzyl radical) + [CH]1NC1Oc1ccccc1, 354.9
C-O: [CH]1NC1Cc1ccccc1 + [O]c1ccccc1 (phenoxy radical), 317.5

### CN(C)C1CCCC(C(N)=O)N1

N-H: CN(C)C1CCCC(C([NH])=O)N1 + [H] (hydrogen atom), 476.6
C-H: CN(C)C1CC[CH]C(C(N)=O)N1 + [H] (hydrogen atom), 421.1
C-H: CN(C)C1[CH]CCC(C(N)=O)N1 + [H] (hydrogen atom), 420.2
C-N: CN(C)C1CCCC([C]=O)N1 + [NH2] (amino radical), 419.4
C-H: CN(C)C1C[CH]CC(C(N)=O)N1 + [H] (hydrogen atom), 415.4
N-H: CN(C)C1CCCC(C(N)=O)[N]1 + [H] (hydrogen atom), 391.3
C-H: [CH2]N(C)C1CCCC(C(N)=O)N1 + [H] (hydrogen atom), 384.5
C-H: CN(C)[C]1CCCC(C(N)=O)N1 + [H] (hydrogen atom), 384.3
C-C: CN(C)C1CCC[CH]N1 + N[C]=O, 341.5
C-N: [CH3] (methyl radical) + C[N]C1CCCC(C(N)=O)N1, 328.4
C-N: C[N]C + NC(=O)C1CCC[CH]N1, 315.6